Enthalpies of isomers, calculated (gas phase, 298.15 K):

C15H18N2O (±0.012 eV)

| isomer | enthalpy above the lowest of these (eV) |
| --- | --- |
| CO/C(CC1CCC1)=N/Cc1ccc(C#N)cc1 | 0.000 |
| CO/C(CC1CCC1)=N\Cc1ccc(C#N)cc1 | 0.165 |

C15H29NOS (±0.03 eV)

| isomer | enthalpy above the lowest of these (eV) |
| --- | --- |
| CS[C@@H]1CC[C@H](CCO)CC[C@@H]2[C@@H]1CCN[C@@H]2C | 0.000 |
| CN(C)[C@@H]1CCCC[C@H](S[C@@H]2CCCOCC2)C1 | 0.608 |

C13H16N2O3 (±0.03 eV)

| isomer | enthalpy above the lowest of these (eV) |
| --- | --- |
| COC(Cc1ccc(C#N)cc1)(NC(C)=O)OC | 0.000 |
| NC(=O)[C@H]1CC[C@H](c2ccc([N+](=O)[O-])cc2)CC1 | 1.399 |
| C=C[C@@H](N/C=C/CCO)c1ccc([N+](=O)[O-])cc1 | 3.807 |
| C=C[C@@H](OC/C=C/CN)c1ccc([N+](=O)[O-])cc1 | 4.188 |
| C=CO[C@@H](/C=C/N(C)C)c1ccc([N+](=O)[O-])cc1 | 4.245 |
| C=C[C@@H](N/C=C/COC)c1ccc([N+](=O)[O-])cc1 | 4.283 |

C12H21BrFN3 (±0.012 eV)

| isomer | enthalpy above the lowest of these (eV) |
| --- | --- |
| CN(C)[C@@H]1C[C@](Br)(/N=C/N2CCCC2)C[C@H]1F | 0.000 |
| CN(C)[C@@H]1C[C@@](Br)(/N=C/N2CCCC2)C[C@H]1F | 0.016 |
| CN(C)[C@@H]1C[C@@](Br)(/N=C/N2CCCC2)C[C@@H]1F | 0.121 |
| CN(C)[C@@H]1C[C@@](Br)(/N=C\N2CCCC2)C[C@@H]1F | 0.553 |

C10H12BNO5 (±0.03 eV)

| isomer | enthalpy above the lowest of these (eV) |
| --- | --- |
| COc1ccc(/C=N/OC(=O)CB(O)O)cc1 | 0.000 |
| COc1ccc(CC(=O)O/N=C/B(O)O)cc1 | 0.337 |

C5H8F3NO2 (±0.009 eV)

| isomer | enthalpy above the lowest of these (eV) |
| --- | --- |
| C/N=C(\COC)OC(F)(F)F | 0.000 |
| C/N=C(/COC)OC(F)(F)F | 0.044 |

C12H10F3N5O4 (±0.015 eV)

| isomer | enthalpy above the lowest of these (eV) |
| --- | --- |
| C=CC#Cn1nc(NC(=O)[C@@H](/C=N/OC=O)OC(F)(F)F)nc1C | 0.000 |
| C=CC#Cn1nc(NC(=O)[C@@H](/C=N\OC=O)OC(F)(F)F)nc1C | 0.022 |

C12H14S (±0.01 eV)

| isomer | enthalpy above the lowest of these (eV) |
| --- | --- |
| CC/C=C/C=C/C=C/c1cccs1 | 0.000 |
| CC/C=C/C=C\C=C\c1cccs1 | 0.059 |
| CC/C=C/C=C/C=C\c1cccs1 | 0.124 |
| CC/C=C/C=C\C=C/c1cccs1 | 0.189 |